# Bonds broken and formed, calculated (gas phase, 298.15 K, bond dissociation enthalpies in kJ/mol, machine-learned potential, ±2 kJ/mol)

C=CC(CC(=O)O)OC(C)=N + water, O → O=C(O)O + C=CC(C)OC(C)=N
Broken: C-C in C=CC(CC(=O)O)OC(C)=N 388.4, O-H in water, O 496.4
Formed: C-O in O=C(O)O 465.2, C-H in C=CC(C)OC(C)=N 430.6
ΔH = 884.8 - 895.8 = -11.0 kJ/mol

C#Cc1nnns1 + chloromethane, CCl → CC#Cc1nnns1 + hydrogen chloride, Cl
Broken: C-H in C#Cc1nnns1 564.3, C-Cl in chloromethane, CCl 349.7
Formed: C-C in CC#Cc1nnns1 541.5, H-Cl in hydrogen chloride, Cl 431.1
ΔH = 914.0 - 972.6 = -58.6 kJ/mol

COCCC=[N+]=[N-] + hydrogen chloride, Cl → [N-]=[N+]=CCCl + dimethyl ether, COC
Broken: C-C in COCCC=[N+]=[N-] 286.9, Cl-H in hydrogen chloride, Cl 431.1
Formed: C-Cl in [N-]=[N+]=CCCl 278.5, C-H in dimethyl ether, COC 402.0
ΔH = 718.0 - 680.5 = 37.5 kJ/mol